Computed proton affinities (gas phase, 298.15 K, ±2 kJ/mol):

O=[N+]([O-])CC1CO1:

ion formed,atom,proton affinity (kJ/mol)
O=[N+]([O-])CC1C[OH+]1,O,787

O=[N+]([O-])COc1ccccc1:

ion formed,atom,proton affinity (kJ/mol)
O=[N+]([O-])C[OH+]c1ccccc1,O,745